Calculated isomers (isolated molecules, 298.15 K)

C13H16ClNO2 (±1.1 kJ/mol)

isomer	relative enthalpy (kJ/mol)
O=[N+]([O-])c1ccc([C@H]2CC[C@H](CCl)CC2)cc1	0
O=[N+]([O-])c1ccc([C@H]2CC[C@@H](CCl)CC2)cc1	7

C8H8N2O2 (±2 kJ/mol)

isomer	relative enthalpy (kJ/mol)
CC(=O)c1ccc(C(N)=O)cn1	0
O=[N+]([O-])c1ccc(C2CC2)cn1	407

C10H17NOS (±1 kJ/mol)

isomer	relative enthalpy (kJ/mol)
C=C[C@H](C[C@H](C=C)NC(C)=O)SC	1
C=C[C@@H](C[C@H](C=C)SC)NC(C)=O	0